Isomers (calculated, gas phase, 298.15 K, machine-learned potential, ±1 kJ/mol)

C13H17N

isomer: relative enthalpy (kJ/mol)
C=CCN(C)/C=C/Cc1ccccc1: 0
C=CCN(C)/C=C\Cc1ccccc1: 13

C12H13NO

CC/C=C/[C@H](O)c1ccc(C#N)cc1: 0
CC/C=C\[C@H](O)c1ccc(C#N)cc1: 7